**Computed bond dissociation enthalpy by substituent (isolated molecules, 298.15 K, machine-learned potential, ±2 kJ/mol)**

substituent	molecule	product	bond dissociation enthalpy (kJ/mol)
4-chlorophenyl	CP(C)CC(=O)SCc1ccc(Cl)cc1	CP(C)CC(=O)S[CH]c1ccc(Cl)cc1 + [H]	359.9
dimethylphosphino	CP(C)CSC(=O)CP(C)C	CP(C)[CH]SC(=O)CP(C)C + [H]	380.0
H	CSC(=O)CP(C)C	[CH2]SC(=O)CP(C)C + [H]	399.0
tert-butyl	CP(C)CC(=O)SCC(C)(C)C	CP(C)CC(=O)S[CH]C(C)(C)C + [H]	399.7
fluoromethyl	CP(C)CC(=O)SCCF	CP(C)CC(=O)S[CH]CF + [H]	403.6
carboxymethyl	CP(C)CC(=O)SCCC(=O)O	CP(C)CC(=O)S[CH]CC(=O)O + [H]	406.2

substituent	molecule	product	bond dissociation enthalpy (kJ/mol)
2-hydroxyethyl	CC(=O)OC(C)CCCO	[CH2]C(=O)OC(C)CCCO + [H]	411.3
acetyl	CC(=O)CC(C)OC(C)=O	[CH2]C(=O)OC(C)CC(C)=O + [H]	411.7
propargyl	C#CCCC(C)OC(C)=O	C#CCCC(C)OC([CH2])=O + [H]	412.2
nitro	CC(=O)OC(C)C[N+](=O)[O-]	[CH2]C(=O)OC(C)C[N+](=O)[O-] + [H]	412.6
bromo	CC(=O)OC(C)CBr	[CH2]C(=O)OC(C)CBr + [H]	412.6
acetoxy	CC(=O)OCC(C)OC(C)=O	[CH2]C(=O)OC(C)COC(C)=O + [H]	412.6
methoxy	COCC(C)OC(C)=O	[CH2]C(=O)OC(C)COC + [H]	412.8
4-chlorophenyl	CC(=O)OC(C)Cc1ccc(Cl)cc1	[CH2]C(=O)OC(C)Cc1ccc(Cl)cc1 + [H]	413.7

substituent	molecule	product	bond dissociation enthalpy (kJ/mol)
H	COC(=O)CCCC=O	COC(=O)[CH]CCC=O + [H]	394.6
carboxy	COC(=O)CC(CC=O)C(=O)O	COC(=O)[CH]C(CC=O)C(=O)O + [H]	397.0
2-thienyl	COC(=O)CC(CC=O)c1cccs1	COC(=O)[CH]C(CC=O)c1cccs1 + [H]	397.7
acetamido	COC(=O)CC(CC=O)NC(C)=O	COC(=O)[CH]C(CC=O)NC(C)=O + [H]	398.7
difluoromethyl	COC(=O)CC(CC=O)C(F)F	COC(=O)[CH]C(CC=O)C(F)F + [H]	399.2
methoxy	COC(=O)CC(CC=O)OC	COC(=O)[CH]C(CC=O)OC + [H]	400.7
cyano	COC(=O)CC(C#N)CC=O	COC(=O)[CH]C(C#N)CC=O + [H]	404.8